## Reaction energies (calculated, isolated molecules, 298.15 K, machine-learned potential, ±0.6 kcal/mol)

| reaction | heat of reaction (kcal/mol) | Gibbs energy of reaction (kcal/mol) |
| --- | --- | --- |
| CC(=O)NCPC(Cl)Cl + hydrogen chloride (Cl) = CC(=O)NCPCCl + chlorine (ClCl) | 25.6 | 24.9 |
| ethane (CC) + O=CNCPCCl = CC(=O)NCPCCl + methane (C) | -9.1 | -8.9 |
| O=C(CCl)NCPCCl + hydrogen chloride (Cl) = CC(=O)NCPCCl + chlorine (ClCl) | 26.7 | 25.4 |
| CC(=O)NCPCO + hydrogen chloride (Cl) = CC(=O)NCPCCl + water (O) | -2.0 | -3.6 |
| Cc1cc(CCCl)n[nH]1 + hydrogen chloride (Cl) = CCc1cc(C)[nH]n1 + chlorine (ClCl) | 29.0 | 28.5 |
| CCc1cc(CCl)[nH]n1 + hydrogen chloride (Cl) = CCc1cc(C)[nH]n1 + chlorine (ClCl) | 26.2 | 25.2 |
| CCc1n[nH]c(C)c1Cl + hydrogen chloride (Cl) = CCc1cc(C)[nH]n1 + chlorine (ClCl) | 28.0 | 27.5 |